## Calculated conformers of COC(=O)c1cc(C(N)=O)ccn1 (gas phase, atoms numbered as in the SMILES, hydrogens last, machine-learned potential, ±0.1 kcal/mol)

{"conformer": "1", "shape": "C1-O2-C3-O4 0°; O2-C3-C5-C6 -178°; C6-C7-C8-N9 -16°; C7-C8-N9-H18 -15°", "relative_energy_kcal_per_mol": 0.00}
{"conformer": "2", "shape": "C1-O2-C3-O4 0°; O2-C3-C5-C6 178°; C6-C7-C8-N9 159°; C7-C8-N9-H18 -20°", "relative_energy_kcal_per_mol": 1.27}
{"conformer": "3", "shape": "C1-O2-C3-O4 0°; O2-C3-C5-C6 2°; C6-C7-C8-N9 -20°; C7-C8-N9-H18 -18°", "relative_energy_kcal_per_mol": 1.70}
{"conformer": "4", "shape": "C1-O2-C3-O4 0°; O2-C3-C5-C6 -1°; C6-C7-C8-N9 159°; C7-C8-N9-H18 -172°", "relative_energy_kcal_per_mol": 2.11}